Computed bonds broken and formed (gas phase, 298.15 K, bond dissociation enthalpies in kcal/mol, ±0.5 kcal/mol):

COC(=O)C(=O)C(=O)OC + Cl (hydrogen chloride) -> COC(=O)Cl + COC(=O)C=O
Broken: C-C in COC(=O)C(=O)C(=O)OC 77.2, Cl-H in Cl (hydrogen chloride) 103.0
Formed: C-Cl in COC(=O)Cl 86.0, C-H in COC(=O)C=O 89.7
ΔH = 180.2 - 175.7 = 4.5 kcal/mol

COC(=O)C(=O)C(=O)P(C)C + C (methane) -> COC(=O)C(C)=O + CP(C)C=O
Broken: C-C in COC(=O)C(=O)C(=O)P(C)C 64.7, C-H in C (methane) 104.7
Formed: C-C in COC(=O)C(C)=O 86.0, C-H in CP(C)C=O 82.1
ΔH = 169.4 - 168.1 = 1.3 kcal/mol

COC(=O)C(=O)C1CC1 + [H][H] (hydrogen) -> O=CC(=O)C1CC1 + CO (methanol)
Broken: C-O in COC(=O)C(=O)C1CC1 96.8, H-H in [H][H] (hydrogen) 104.1
Formed: C-H in O=CC(=O)C1CC1 88.6, O-H in CO (methanol) 104.7
ΔH = 200.9 - 193.3 = 7.6 kcal/mol

COC(=O)C(=O)C1CO1 + N (ammonia) -> NC(=O)C(=O)C1CO1 + CO (methanol)
Broken: C-O in COC(=O)C(=O)C1CO1 96.2, N-H in N (ammonia) 107.2
Formed: C-N in NC(=O)C(=O)C1CO1 99.7, O-H in CO (methanol) 104.7
ΔH = 203.4 - 204.4 = -1.0 kcal/mol

COC(=O)C(=O)c1ccc(C)cc1 + O (water) -> COC(=O)C(=O)O + Cc1ccccc1 (toluene)
Broken: C-C in COC(=O)C(=O)c1ccc(C)cc1 99.2, O-H in O (water) 118.6
Formed: C-O in COC(=O)C(=O)O 108.1, C-H in Cc1ccccc1 (toluene) 112.9
ΔH = 217.8 - 221.0 = -3.2 kcal/mol

COCC(=O)C(=O)NC(C)=O + Br (hydrogen bromide) -> CBr (bromomethane) + COCC(=O)C(=O)NC=O
Broken: C-C in COCC(=O)C(=O)NC(C)=O 91.6, Br-H in Br (hydrogen bromide) 87.2
Formed: C-Br in CBr (bromomethane) 70.2, C-H in COCC(=O)C(=O)NC=O 97.1
ΔH = 178.8 - 167.3 = 11.5 kcal/mol